Isomers of C4H7NO2 (computed, isolated molecules, 298.15 K, from a machine-learned potential, ±0.7 kJ/mol):

{"isomer": "C/C=C/C[N+](=O)[O-]", "enthalpy_above_the_lowest_of_these_kj_per_mol": 0.0}
{"isomer": "C/C=C\\C[N+](=O)[O-]", "enthalpy_above_the_lowest_of_these_kj_per_mol": 6.1}